# Calculated geometry of CC(=O)C/C=C\O[Si](C)(C)C, C8H16O2Si (gas phase, Å, at the energy minimum)

Rotational constants (GHz): 1.799, 0.429, 0.402

27
C8H16O2Si
C -2.6983 -1.6966 -0.2608
C 1.5028 0.3335 -2.3999
H -3.3886 1.3243 1.2447
H 2.0957 2.7682 -0.3042
H 0.5985 0.2723 2.0306
H 0.9395 -0.5392 -2.7309
O 0.1076 0.3893 0.0076
H -2.3275 0.9686 -0.1431
H 3.6096 1.8613 -0.3202
C -2.6627 0.6250 0.8356
H 1.9548 -2.0858 -0.2440
H 0.9823 1.2248 -2.7501
H 2.5668 -1.2075 1.1576
H -3.1012 -2.6934 -0.1119
H 2.6179 1.8921 1.1338
H -2.9080 -1.3685 -1.2804
H 2.4814 0.3043 -2.8808
C 2.5811 1.8562 0.0441
H -1.6161 -1.6904 -0.1382
H -1.6561 0.4471 2.8145
C -0.2203 0.3798 1.3267
Si 1.6755 0.3480 -0.5566
H 3.5192 -1.2744 -0.3203
C -1.4802 0.4920 1.7494
C 2.5027 -1.1963 0.0686
C -3.3426 -0.7271 0.6956
O -4.3336 -1.0074 1.3323